Bond strengths of CC(=O)Oc1nc(C(F)(F)F)c[nH]1, calculated (gas phase, 298.15 K, ±0.6 kcal/mol)

bond: radicals formed | bond dissociation enthalpy (kcal/mol)
- C-H: CC(=O)Oc1nc(C(F)(F)F)[c][nH]1 + [H] | 122.0
- C-F: CC(=O)Oc1nc([C](F)F)c[nH]1 + [F] | 121.6
- C-C: CC(=O)Oc1n[c]c[nH]1 + F[C](F)F | 116.0
- C-O: CC([O])=O + FC(F)(F)c1c[nH][c]n1 | 107.0
- C-H: [CH2]C(=O)Oc1nc(C(F)(F)F)c[nH]1 + [H] | 98.2
- N-H: CC(=O)OC1=NC(C(F)(F)F)=C[N]1 + [H] | 97.9
- C-C: [CH3] + O=[C]Oc1nc(C(F)(F)F)c[nH]1 | 97.6
- C-O: C[C]=O + [O]c1nc(C(F)(F)F)c[nH]1 | 68.5